Calculated proton affinities (gas phase, 298.15 K, ±0.5 kcal/mol)

CSC=CCC#N

ion formed: atom | proton affinity (kcal/mol)
CSC=CCC#[NH+]: N | 194.7
C[SH+]C=CCC#N: S | 194.2

COCNC(=O)C(C=O)C[N+](=O)[O-]

COCNC(=[OH+])C(C=O)C[N+](=O)[O-]: O | 211.5
C[OH+]CNC(=O)C(C=O)C[N+](=O)[O-]: O | 200.6